Bonds broken and formed, calculated (isolated molecules, 298.15 K, bond dissociation enthalpies in kcal/mol, machine-learned potential, ±0.5 kcal/mol)

C=CC=CC1CC1 + F → FC=CC=CC1CC1 + [H][H]; broken C-H in C=CC=CC1CC1 112.4, F-H in F 136.3; formed C-F in FC=CC=CC1CC1 125.2, H-H in [H][H] 104.1; ΔH 248.7 - 229.3 = 19.4 kcal/mol

C=CC=CCC + [H][H] → C=CC=C + CC; broken C-C in C=CC=CCC 101.2, H-H in [H][H] 104.1; formed C-H in C=CC=C 111.8, C-H in CC 101.0; ΔH 205.3 - 212.8 = -7.5 kcal/mol

C=CC=CCC#N + OO → C=CC(O)=CCC#N + O; broken C-H in C=CC=CCC#N 103.3, O-O in OO 50.1; formed C-O in C=CC(O)=CCC#N 102.0, H-O in O 118.6; ΔH 153.4 - 220.6 = -67.2 kcal/mol

C=CC=CCCO + CCl → C=CC=CCC + OCCl; broken C-C in C=CC=CCCO 67.8, C-Cl in CCl 83.6; formed C-C in C=CC=CCC 69.7, C-Cl in OCCl 83.2; ΔH 151.4 - 152.9 = -1.5 kcal/mol